**Conformers, calculated (gas phase, atoms numbered as in the SMILES, hydrogens last, from a machine-learned potential, ±0.4 kJ/mol)**

**CS(=O)(=O)c1[nH]nnc1B(O)OC(N)=O**

conformer	shape	ΔE (kJ/mol)
1	C1-S2-C5-N6 120°; N8-C9-B10-O11 -164°; C9-B10-O11-H20 -180°; C9-B10-O12-C13 -178°; B10-O12-C13-N14 178°; hydrogen bond O11-H···O15 1.82 Å	0.00
2	C1-S2-C5-N6 -111°; N8-C9-B10-O11 -5°; C9-B10-O11-H20 -179°; C9-B10-O12-C13 164°; B10-O12-C13-N14 -158°; hydrogen bond O11-H···O15 1.95 Å	2.27
3	C1-S2-C5-N6 -123°; N8-C9-B10-O11 -9°; C9-B10-O11-H20 1°; C9-B10-O12-C13 -177°; B10-O12-C13-N14 -19°; hydrogen bond N14-H···O11 2.01 Å	15.27
4	C1-S2-C5-N6 113°; N8-C9-B10-O11 -151°; C9-B10-O11-H20 -177°; C9-B10-O12-C13 31°; B10-O12-C13-N14 -142°	26.96

**O=C=C(CC(F)F)c1ccc(C(F)(F)F)cc1**

conformer	shape	ΔE (kJ/mol)
1	C2-C3-C4-C5 -101°; C3-C4-C5-F6 -174°; C2-C3-C8-C9 -179°; C10-C11-C12-F13 -142°	0.00
2	C2-C3-C4-C5 98°; C3-C4-C5-F6 65°; C2-C3-C8-C9 -2°; C10-C11-C12-F13 -89°	3.13
3	C2-C3-C4-C5 -95°; C3-C4-C5-F6 180°; C2-C3-C8-C9 178°; C10-C11-C12-F13 -33°	3.22
4	C2-C3-C4-C5 -85°; C3-C4-C5-F6 60°; C2-C3-C8-C9 167°; C10-C11-C12-F13 -71°	3.59

**COC(=O)C[C@](O)(C#N)CC#N**

conformer	shape	ΔE (kJ/mol)
1	C1-O2-C3-O4 -1°; O2-C3-C5-C6 155°; C3-C5-C6-O7 59°; C5-C6-O7-H18 -50°; C5-C6-C10-C11 -56°; hydrogen bond O7-H···O4 1.93 Å	0.00
2	C1-O2-C3-O4 0°; O2-C3-C5-C6 157°; C3-C5-C6-O7 59°; C5-C6-O7-H18 -53°; C5-C6-C10-C11 56°; hydrogen bond O7-H···O4 1.93 Å	0.75
3	C1-O2-C3-O4 0°; O2-C3-C5-C6 156°; C3-C5-C6-O7 59°; C5-C6-O7-H18 -54°; C5-C6-C10-C11 179°; hydrogen bond O7-H···O4 1.95 Å	8.38
4	C1-O2-C3-O4 -3°; O2-C3-C5-C6 -41°; C3-C5-C6-O7 70°; C5-C6-O7-H18 -50°; C5-C6-C10-C11 -56°	10.87

**O=CC(C(=O)O)C(=O)O**

conformer	shape	ΔE (kJ/mol)
1	O1-C2-C3-C4 -161°; C2-C3-C4-O5 -29°; C3-C4-O6-H12 -5°; C2-C3-C7-O8 -157°; C3-C7-O9-H13 -9°; hydrogen bond O6-H···O8 1.69 Å; hydrogen bond O9-H···O1 1.71 Å	0.00
2	O1-C2-C3-C4 -118°; C2-C3-C4-O5 -59°; C3-C4-O6-H12 -179°; C2-C3-C7-O8 -7°; C3-C7-O9-H13 -180°	11.81
3	O1-C2-C3-C4 -131°; C2-C3-C4-O5 5°; C3-C4-O6-H12 -178°; C2-C3-C7-O8 -90°; C3-C7-O9-H13 -176°	12.03
4	O1-C2-C3-C4 12°; C2-C3-C4-O5 -103°; C3-C4-O6-H12 -177°; C2-C3-C7-O8 6°; C3-C7-O9-H13 180°	12.30

**COC(=O)[C@H]1CCC[C@H](OC)[C@H](NO)[C@H]1Br**

conformer	shape	ΔE (kJ/mol)
1	C1-O2-C3-O4 -4°; O2-C3-C5-C6 177°; C8-C9-O10-C11 152°; C9-C12-N13-O14 74°; C12-N13-O14-H33 -131°	0.00
2	C1-O2-C3-O4 -1°; O2-C3-C5-C6 172°; C8-C9-O10-C11 160°; C9-C12-N13-O14 158°; C12-N13-O14-H33 121°; hydrogen bond N13-H···O10 2.22 Å	1.55
3	C1-O2-C3-O4 -3°; O2-C3-C5-C6 179°; C8-C9-O10-C11 67°; C9-C12-N13-O14 159°; C12-N13-O14-H33 130°	5.79
4	C1-O2-C3-O4 -2°; O2-C3-C5-C6 177°; C8-C9-O10-C11 74°; C9-C12-N13-O14 179°; C12-N13-O14-H33 -119°	8.67

**COC(=O)[C@H]1CCC[C@H](OC)[C@@H](NO)[C@@H]1Br**

conformer	shape	ΔE (kJ/mol)
1	C1-O2-C3-O4 -1°; O2-C3-C5-C6 93°; C8-C9-O10-C11 98°; C9-C12-N13-O14 56°; C12-N13-O14-H33 112°	0.00
2	C1-O2-C3-O4 -3°; O2-C3-C5-C6 122°; C8-C9-O10-C11 150°; C9-C12-N13-O14 -76°; C12-N13-O14-H33 132°	0.60
3	C1-O2-C3-O4 5°; O2-C3-C5-C6 -63°; C8-C9-O10-C11 71°; C9-C12-N13-O14 -75°; C12-N13-O14-H33 131°	1.72
4	C1-O2-C3-O4 0°; O2-C3-C5-C6 94°; C8-C9-O10-C11 152°; C9-C12-N13-O14 -66°; C12-N13-O14-H33 129°	4.77
5	C1-O2-C3-O4 4°; O2-C3-C5-C6 -71°; C8-C9-O10-C11 -65°; C9-C12-N13-O14 62°; C12-N13-O14-H33 -107°	6.90